## Conformers of C=C[C@H](Cl)N/C=C\CC(=O)O, computed (gas phase, atoms numbered as in the SMILES, hydrogens last, ±0.4 kJ/mol)

{"conformer": "1", "shape": "C1-C2-C3-Cl4 133°; C2-C3-N5-C6 -170°; C3-N5-C6-C7 -171°; C6-C7-C8-C9 70°; C7-C8-C9-O10 -83°; hydrogen bond N5-H···O10 2.04 Å", "delta_e_kj_per_mol": 0.00}
{"conformer": "2", "shape": "C1-C2-C3-Cl4 -109°; C2-C3-N5-C6 -173°; C3-N5-C6-C7 -170°; C6-C7-C8-C9 70°; C7-C8-C9-O10 -83°; hydrogen bond N5-H···O10 2.04 Å", "delta_e_kj_per_mol": 1.45}
{"conformer": "3", "shape": "C1-C2-C3-Cl4 -2°; C2-C3-N5-C6 55°; C3-N5-C6-C7 146°; C6-C7-C8-C9 69°; C7-C8-C9-O10 -86°; hydrogen bond N5-H···O10 2.15 Å", "delta_e_kj_per_mol": 6.97}
{"conformer": "4", "shape": "C1-C2-C3-Cl4 -3°; C2-C3-N5-C6 57°; C3-N5-C6-C7 155°; C6-C7-C8-C9 -177°; C7-C8-C9-O10 -3°", "delta_e_kj_per_mol": 14.53}
{"conformer": "5", "shape": "C1-C2-C3-Cl4 141°; C2-C3-N5-C6 63°; C3-N5-C6-C7 167°; C6-C7-C8-C9 171°; C7-C8-C9-O10 1°", "delta_e_kj_per_mol": 14.80}